Bond dissociation enthalpies, computed (isolated molecules, 298.15 K, machine-learned potential, ±1.9 kJ/mol)

NC(=S)CBr:

bond: radicals formed, bond dissociation enthalpy (kJ/mol)
- C-Br: [CH2]C(N)=S + [Br] (bromine atom), 254.5
- C-C: N[C]=S + [CH2]Br, 353.2
- C-H: NC(=S)[CH]Br + [H] (hydrogen atom), 367.1
- N-H: [NH]C(=S)CBr + [H] (hydrogen atom), 413.9
- C-N: [NH2] (amino radical) + S=[C]CBr, 423.9

C=CCC(=C)C1CC1:

- C-H: C=C[CH]C(=C)C1CC1 + [H] (hydrogen atom), 330.0
- C-C: [CH2]C=C (allyl radical) + C=[C]C1CC1, 345.5
- C-C: [CH]=C (vinyl radical) + [CH2]C(=C)C1CC1, 366.1
- C-H: C=CCC(=C)[C]1CC1 + [H] (hydrogen atom), 400.0
- C-C: C=[C]CC=C + [CH]1CC1, 451.7
- C-H: C=[C]CC(=C)C1CC1 + [H] (hydrogen atom), 452.3
- C-H: C=CCC(=C)C1[CH]C1 + [H] (hydrogen atom), 453.0
- C-H: [CH]=CCC(=C)C1CC1 + [H] (hydrogen atom), 464.1
- C-H: [CH]=C(CC=C)C1CC1 + [H] (hydrogen atom), 467.6

C#CCC#CCCN:

- C-C: C#CCC#C[CH2] + [CH2]N, 302.8
- C-H: C#C[CH]C#CCCN + [H] (hydrogen atom), 336.2
- C-N: C#CCC#CC[CH2] + [NH2] (amino radical), 366.2
- C-H: C#CCC#C[CH]CN + [H] (hydrogen atom), 374.6
- C-H: C#CCC#CC[CH]N + [H] (hydrogen atom), 387.1
- N-H: C#CCC#CCC[NH] + [H] (hydrogen atom), 420.2
- C-C: C#C[CH2] + [C]#CCCN, 461.8
- C-C: [C]#C + [CH2]C#CCCN, 464.0
- C-C: [C]#CCC#C + [CH2]CN, 528.9
- C-H: [C]#CCC#CCCN + [H] (hydrogen atom), 558.8

C=COCC(=C)C(N)=O:

- C-O: C=C[O] + [CH2]C(=C)C(N)=O, 221.7
- C-H: C=CO[CH]C(=C)C(N)=O + [H] (hydrogen atom), 350.7
- C-N: C=COCC(=C)[C]=O + [NH2] (amino radical), 411.7
- C-C: C=[C]COC=C + N[C]=O, 412.0
- C-C: [CH2]OC=C + C=[C]C(N)=O, 414.3
- C-O: [CH]=C (vinyl radical) + C=C(C[O])C(N)=O, 423.1
- C-H: C=[C]OCC(=C)C(N)=O + [H] (hydrogen atom), 460.4
- C-H: [CH]=C(COC=C)C(N)=O + [H] (hydrogen atom), 464.4
- N-H: C=COCC(=C)C([NH])=O + [H] (hydrogen atom), 465.6
- C-H: [CH]=COCC(=C)C(N)=O + [H] (hydrogen atom), 476.1